Calculated enthalpies of homolysis of NC=CCC1CC1 (gas phase, 298.15 K, ±1.8 kJ/mol)

{"bond": "C-H", "radicals_formed": "NC=[C]CC1CC1 + [H]", "enthalpy_of_homolysis_kj_per_mol": 462}
{"bond": "C-H", "radicals_formed": "NC=CCC1[CH]C1 + [H]", "enthalpy_of_homolysis_kj_per_mol": 454}
{"bond": "C-H", "radicals_formed": "N[C]=CCC1CC1 + [H]", "enthalpy_of_homolysis_kj_per_mol": 446}
{"bond": "C-H", "radicals_formed": "NC=CC[C]1CC1 + [H]", "enthalpy_of_homolysis_kj_per_mol": 442}
{"bond": "C-N", "radicals_formed": "[NH2] + [CH]=CCC1CC1", "enthalpy_of_homolysis_kj_per_mol": 425}
{"bond": "C-C", "radicals_formed": "[CH]=CN + [CH2]C1CC1", "enthalpy_of_homolysis_kj_per_mol": 413}
{"bond": "N-H", "radicals_formed": "[NH]C=CCC1CC1 + [H]", "enthalpy_of_homolysis_kj_per_mol": 360}
{"bond": "C-H", "radicals_formed": "NC=C[CH]C1CC1 + [H]", "enthalpy_of_homolysis_kj_per_mol": 343}
{"bond": "C-C", "radicals_formed": "[CH2]C=CN + [CH]1CC1", "enthalpy_of_homolysis_kj_per_mol": 337}